**Conformers, computed (gas phase, atoms numbered as in the SMILES, hydrogens last, ±0.1 kcal/mol)**

**CC(=O)COC(=O)OCCF**

conformer: shape, energy above the lowest (kcal/mol)
- 1: C1-C2-C4-O5 176°; C2-C4-O5-C6 -71°; C4-O5-C6-O7 -8°; O5-C6-O8-C9 -180°; C6-O8-C9-C10 -176°, 0.00
- 2: C1-C2-C4-O5 3°; C2-C4-O5-C6 80°; C4-O5-C6-O7 -1°; O5-C6-O8-C9 179°; C6-O8-C9-C10 -176°, 0.26
- 3: C1-C2-C4-O5 -178°; C2-C4-O5-C6 70°; C4-O5-C6-O7 10°; O5-C6-O8-C9 178°; C6-O8-C9-C10 -83°, 0.33
- 4: C1-C2-C4-O5 -5°; C2-C4-O5-C6 -79°; C4-O5-C6-O7 2°; O5-C6-O8-C9 180°; C6-O8-C9-C10 -177°, 0.43
- 5: C1-C2-C4-O5 173°; C2-C4-O5-C6 -71°; C4-O5-C6-O7 -7°; O5-C6-O8-C9 176°; C6-O8-C9-C10 -113°, 0.62

**CC(=O)COC(=O)OCF**

- 1: C1-C2-C4-O5 177°; C2-C4-O5-C6 -72°; C4-O5-C6-O7 -8°; O5-C6-O8-C9 178°; C6-O8-C9-F10 -84°, 0.00
- 2: C1-C2-C4-O5 -3°; C2-C4-O5-C6 -81°; C4-O5-C6-O7 3°; O5-C6-O8-C9 175°; C6-O8-C9-F10 -82°, 0.62
- 3: C1-C2-C4-O5 -175°; C2-C4-O5-C6 72°; C4-O5-C6-O7 7°; O5-C6-O8-C9 177°; C6-O8-C9-F10 -84°, 0.74
- 4: C1-C2-C4-O5 -11°; C2-C4-O5-C6 171°; C4-O5-C6-O7 -1°; O5-C6-O8-C9 -176°; C6-O8-C9-F10 83°, 1.20
- 5: C1-C2-C4-O5 -177°; C2-C4-O5-C6 71°; C4-O5-C6-O7 9°; O5-C6-O8-C9 180°; C6-O8-C9-F10 175°, 2.14

17
CC(=O)COC(=O)OCF conformer 1, 0.00 kcal/mol
C -2.563 1.672 -0.277
C -1.625 0.581 0.160
O -1.356 0.355 1.313
C -1.014 -0.237 -0.967
O -0.095 -1.198 -0.477
C 1.039 -0.663 -0.029
O 1.369 0.484 -0.128
O 1.751 -1.650 0.540
C 3.006 -1.260 1.022
F 3.909 -1.279 -0.001
H -3.061 2.092 0.590
H -1.992 2.452 -0.782
H -3.298 1.291 -0.986
H -0.535 0.428 -1.685
H -1.796 -0.803 -1.469
H 2.968 -0.254 1.426
H 3.293 -2.010 1.750

17
CC(=O)COC(=O)OCF conformer 2, 0.62 kcal/mol
C -0.399 0.553 2.151
C 0.122 -0.852 2.066
O -0.089 -1.690 2.911
C 0.984 -1.253 0.878
O 1.160 -0.222 -0.099
C 0.144 -0.086 -0.942
O -0.886 -0.699 -0.922
O 0.470 0.885 -1.815
C -0.462 1.087 -2.841
F -0.250 0.168 -3.824
H -0.849 0.704 3.126
H -1.151 0.705 1.375
H 0.402 1.271 1.979
H 0.555 -2.141 0.422
H 1.983 -1.473 1.244
H -1.476 0.966 -2.472
H -0.259 2.075 -3.237

17
CC(=O)COC(=O)OCF conformer 3, 0.74 kcal/mol
C 2.138 2.148 -0.316
C 0.809 1.514 -0.013
O -0.213 1.798 -0.586
C 0.831 0.461 1.085
O -0.427 -0.171 1.236
C -0.731 -0.992 0.234
O -0.011 -1.304 -0.671
O -1.978 -1.446 0.452
C -2.485 -2.281 -0.551
F -3.017 -1.519 -1.546
H 2.630 2.474 0.600
H 1.997 2.989 -0.985
H 2.784 1.408 -0.790
H 1.612 -0.270 0.875
H 1.039 0.941 2.040
H -1.698 -2.897 -0.975
H -3.281 -2.853 -0.088

17
CC(=O)COC(=O)OCF conformer 4, 1.20 kcal/mol
C -0.187 1.111 2.574
C -1.300 0.230 2.092
O -2.289 -0.012 2.743
C -1.179 -0.423 0.728
O -0.076 0.148 0.014
C 0.220 -0.482 -1.118
O -0.325 -1.453 -1.557
O 1.264 0.163 -1.674
C 1.653 -0.327 -2.928
F 0.854 0.216 -3.890
H 0.764 0.583 2.516
H -0.393 1.418 3.594
H -0.099 1.982 1.926
H -2.104 -0.276 0.174
H -1.025 -1.493 0.859
H 1.552 -1.407 -2.968
H 2.668 0.021 -3.082

**CC(=O)COC(=O)OCN(C)C**

- 1: C1-C2-C4-O5 176°; C2-C4-O5-C6 -71°; C4-O5-C6-O7 -8°; O5-C6-O8-C9 -179°; C6-O8-C9-N10 -180°, 0.00
- 2: C1-C2-C4-O5 -13°; C2-C4-O5-C6 173°; C4-O5-C6-O7 -1°; O5-C6-O8-C9 -179°; C6-O8-C9-N10 177°, 0.88
- 3: C1-C2-C4-O5 -176°; C2-C4-O5-C6 68°; C4-O5-C6-O7 -174°; O5-C6-O8-C9 -176°; C6-O8-C9-N10 97°, 1.60
- 4: C1-C2-C4-O5 -27°; C2-C4-O5-C6 -68°; C4-O5-C6-O7 180°; O5-C6-O8-C9 177°; C6-O8-C9-N10 -172°, 2.09
- 5: C1-C2-C4-O5 180°; C2-C4-O5-C6 179°; C4-O5-C6-O7 0°; O5-C6-O8-C9 180°; C6-O8-C9-N10 -180°, 2.51

**CC(=O)COC(=O)OCS**

- 1: C1-C2-C4-O5 -6°; C2-C4-O5-C6 -79°; C4-O5-C6-O7 2°; O5-C6-O8-C9 178°; C6-O8-C9-S10 -76°, 0.00
- 2: C1-C2-C4-O5 176°; C2-C4-O5-C6 -71°; C4-O5-C6-O7 -7°; O5-C6-O8-C9 -178°; C6-O8-C9-S10 78°, 0.03
- 3: C1-C2-C4-O5 12°; C2-C4-O5-C6 -171°; C4-O5-C6-O7 1°; O5-C6-O8-C9 178°; C6-O8-C9-S10 -76°, 0.63
- 4: C1-C2-C4-O5 177°; C2-C4-O5-C6 -72°; C4-O5-C6-O7 -8°; O5-C6-O8-C9 -179°; C6-O8-C9-S10 -174°, 1.97
- 5: C1-C2-C4-O5 -179°; C2-C4-O5-C6 180°; C4-O5-C6-O7 0°; O5-C6-O8-C9 -178°; C6-O8-C9-S10 76°, 2.36

18
CC(=O)COC(=O)OCS conformer 1, 0.00 kcal/mol
C 1.480 -1.816 0.693
C 0.224 -2.379 0.095
O -0.238 -3.450 0.410
C -0.492 -1.590 -0.991
O 0.060 -0.296 -1.243
C -0.291 0.634 -0.357
O -0.977 0.455 0.617
O 0.258 1.788 -0.727
C -0.070 2.891 0.126
S -1.728 3.536 -0.112
H 1.938 -2.569 1.326
H 2.169 -1.502 -0.090
H 1.236 -0.936 1.289
H -1.544 -1.515 -0.729
H -0.387 -2.132 -1.928
H 0.621 3.676 -0.159
H 0.076 2.605 1.162
H -2.337 2.597 0.620

18
CC(=O)COC(=O)OCS conformer 2, 0.03 kcal/mol
C -0.685 2.252 -2.095
C -0.467 1.586 -0.765
O 0.457 1.842 -0.035
C -1.507 0.542 -0.388
O -1.191 -0.106 0.830
C -0.148 -0.932 0.736
O 0.422 -1.230 -0.282
O 0.126 -1.393 1.953
C 1.256 -2.270 2.001
S 2.837 -1.423 1.954
H -1.715 2.592 -2.197
H -0.499 1.528 -2.890
H -0.002 3.088 -2.201
H -1.609 -0.179 -1.200
H -2.466 1.031 -0.225
H 1.190 -2.993 1.195
H 1.188 -2.761 2.966
H 2.812 -1.175 0.641

18
CC(=O)COC(=O)OCS conformer 3, 0.63 kcal/mol
C 2.131 2.175 0.213
C 0.779 2.542 -0.324
O 0.471 3.667 -0.641
C -0.252 1.445 -0.512
O 0.198 0.249 0.131
C -0.541 -0.826 -0.133
O -1.506 -0.860 -0.850
O -0.018 -1.857 0.529
C -0.744 -3.081 0.370
S -2.265 -3.160 1.320
H 2.764 3.056 0.218
H 2.032 1.768 1.218
H 2.573 1.389 -0.399
H -0.391 1.270 -1.578
H -1.203 1.766 -0.092
H -0.084 -3.847 0.758
H -0.950 -3.247 -0.682
H -2.993 -2.448 0.454

18
CC(=O)COC(=O)OCS conformer 4, 1.97 kcal/mol
C -0.870 -2.911 -1.387
C -0.050 -1.780 -0.835
O 0.658 -1.881 0.136
C -0.173 -0.466 -1.591
O 0.567 0.570 -0.975
C 0.028 0.997 0.170
O -1.044 0.673 0.607
O 0.872 1.867 0.722
C 0.413 2.380 1.982
S 1.529 3.648 2.555
H -0.718 -3.011 -2.462
H -1.927 -2.698 -1.224
H -0.605 -3.836 -0.885
H -1.226 -0.197 -1.681
H 0.251 -0.583 -2.587
H -0.564 2.841 1.860
H 0.337 1.563 2.693
H 2.523 2.825 2.902

**CC(=O)COC(=O)OCS(C)(=O)=O**

- 1: C1-C2-C4-O5 -10°; C2-C4-O5-C6 -77°; C4-O5-C6-O7 1°; O5-C6-O8-C9 -169°; C6-O8-C9-S10 95°, 0.00
- 2: C1-C2-C4-O5 -17°; C2-C4-O5-C6 -75°; C4-O5-C6-O7 -1°; O5-C6-O8-C9 -175°; C6-O8-C9-S10 74°, 0.19
- 3: C1-C2-C4-O5 -170°; C2-C4-O5-C6 63°; C4-O5-C6-O7 -164°; O5-C6-O8-C9 -175°; C6-O8-C9-S10 107°, 0.50
- 4: C1-C2-C4-O5 174°; C2-C4-O5-C6 -72°; C4-O5-C6-O7 -6°; O5-C6-O8-C9 171°; C6-O8-C9-S10 -98°, 0.56

**CC(=O)COC(=O)OC[Si](C)(C)C**

- 1: C1-C2-C4-O5 171°; C2-C4-O5-C6 -71°; C4-O5-C6-O7 -6°; O5-C6-O8-C9 -178°; C6-O8-C9-Si10 93°, 0.00
- 2: C1-C2-C4-O5 174°; C2-C4-O5-C6 -71°; C4-O5-C6-O7 -8°; O5-C6-O8-C9 -180°; C6-O8-C9-Si10 176°, 0.74
- 3: C1-C2-C4-O5 4°; C2-C4-O5-C6 -84°; C4-O5-C6-O7 4°; O5-C6-O8-C9 -180°; C6-O8-C9-Si10 102°, 0.83
- 4: C1-C2-C4-O5 1°; C2-C4-O5-C6 -82°; C4-O5-C6-O7 1°; O5-C6-O8-C9 177°; C6-O8-C9-Si10 -94°, 0.90
- 5: C1-C2-C4-O5 175°; C2-C4-O5-C6 -71°; C4-O5-C6-O7 -8°; O5-C6-O8-C9 178°; C6-O8-C9-Si10 -97°, 1.15